Conformers, calculated (isolated molecules, atoms numbered as in the SMILES, hydrogens last, ±0.004 eV):

**COC(=O)N(C(=O)[C@@H](C(N)=O)C(=O)O)[C@]1(N)OC[C@H](NC(N)=O)S1**

conformer  shape                                                                                                                                                                                         relative energy (eV)
1          C1-O2-C3-O4 3°; O2-C3-N5-C6 173°; C3-N5-C6-O7 73°; N5-C6-C8-C9 108°; C6-C8-C9-N10 -11°; hydrogen bond N10-H···O4 1.99 Å; hydrogen bond O14-H···O7 1.91 Å; hydrogen bond N20-H···O13 1.91 Å    0.000
2          C1-O2-C3-O4 2°; O2-C3-N5-C6 175°; C3-N5-C6-O7 -116°; N5-C6-C8-C9 63°; C6-C8-C9-N10 101°; hydrogen bond N10-H···O13 1.94 Å; hydrogen bond N16-H···O11 2.23 Å; hydrogen bond N20-H···O7 2.10 Å  0.034
3          C1-O2-C3-O4 5°; O2-C3-N5-C6 -166°; C3-N5-C6-O7 94°; N5-C6-C8-C9 -19°; C6-C8-C9-N10 -126°; hydrogen bond O14-H···O4 1.65 Å; hydrogen bond N20-H···O11 1.92 Å                                   0.086
4          C1-O2-C3-O4 1°; O2-C3-N5-C6 -172°; C3-N5-C6-O7 93°; N5-C6-C8-C9 42°; C6-C8-C9-N10 107°; hydrogen bond N10-H···O13 2.03 Å; hydrogen bond N20-H···O7 2.21 Å                                     0.226
5          C1-O2-C3-O4 0°; O2-C3-N5-C6 -18°; C3-N5-C6-O7 -113°; N5-C6-C8-C9 120°; C6-C8-C9-N10 60°; hydrogen bond N10-H···O7 2.21 Å; hydrogen bond N16-H···O4 2.23 Å; hydrogen bond N20-H···O7 2.06 Å    0.311

**O=[N+]([O-])c1ccc(CN=C=S)cc1**

conformer  shape                                                 relative energy (eV)
1          O1-N2-C4-C5 0°; C6-C7-C8-N9 105°; C7-C8-N9-C10 12°    0.000
2          O1-N2-C4-C5 180°; C6-C7-C8-N9 89°; C7-C8-N9-C10 180°  0.048

**C=C[C@@H]1[C@@H](C(N)=O)N(B(O)O)[C@@]1(/C=C\n1nccc1C)NC**

conformer  shape                                                                                                                                                         relative energy (eV)
1          C1-C2-C3-C4 -130°; C3-C4-C5-N6 180°; C4-C5-N6-H28 -169°; C4-N8-B9-O10 -170°; N8-B9-O10-H30 -176°; hydrogen bond N6-H···O11 2.17 Å                             0.000
2          C1-C2-C3-C4 -15°; C3-C4-C5-N6 71°; C4-C5-N6-H28 -14°; C4-N8-B9-O10 1°; N8-B9-O10-H30 177°; hydrogen bond N6-H···N21 2.17 Å; hydrogen bond N21-H···N16 2.00 Å  0.054

**CO[C@@H]1C[C@H](C(N)=O)C[C@@]1(O)Cl**

conformer  shape                                                                                                                                         relative energy (eV)
1          C1-O2-C3-C4 -146°; C4-C5-C6-N7 -75°; C5-C6-N7-H20 6°; C9-C10-O11-H24 -154°; hydrogen bond N7-H···O11 2.10 Å; hydrogen bond O11-H···O2 2.11 Å  0.000
2          C1-O2-C3-C4 -72°; C4-C5-C6-N7 -75°; C5-C6-N7-H20 4°; C9-C10-O11-H24 -159°; hydrogen bond N7-H···O11 2.08 Å; hydrogen bond O11-H···O2 2.13 Å   0.012
3          C1-O2-C3-C4 -158°; C4-C5-C6-N7 -48°; C5-C6-N7-H20 -178°; C9-C10-O11-H24 56°; hydrogen bond N7-H···O2 2.05 Å                                   0.074
4          C1-O2-C3-C4 -153°; C4-C5-C6-N7 180°; C5-C6-N7-H20 173°; C9-C10-O11-H24 -148°; hydrogen bond O11-H···O2 2.11 Å                                 0.110
5          C1-O2-C3-C4 -159°; C4-C5-C6-N7 -173°; C5-C6-N7-H20 173°; C9-C10-O11-H24 -140°; hydrogen bond O11-H···O2 2.02 Å                                0.110

**CO[C@@H]1C[C@H](C(N)=O)C[C@]1(O)Cl**

conformer  shape                                                                                                       relative energy (eV)
1          C1-O2-C3-C4 -145°; C4-C5-C6-N7 -46°; C5-C6-N7-H20 -4°; C9-C10-O11-H24 -59°; hydrogen bond N7-H···O2 2.06 Å  0.000
2          C1-O2-C3-C4 -88°; C4-C5-C6-N7 -52°; C5-C6-N7-H20 -7°; C9-C10-O11-H24 -60°; hydrogen bond N7-H···O2 2.08 Å   0.026
3          C1-O2-C3-C4 -71°; C4-C5-C6-N7 -77°; C5-C6-N7-H20 173°; C9-C10-O11-H24 172°                                  0.038
4          C1-O2-C3-C4 -72°; C4-C5-C6-N7 39°; C5-C6-N7-H20 -18°; C9-C10-O11-H24 174°                                   0.102
5          C1-O2-C3-C4 -69°; C4-C5-C6-N7 -175°; C5-C6-N7-H20 15°; C9-C10-O11-H24 173°                                  0.111

**N#CCCC(=O)NCCN**

conformer  shape                                                                                        relative energy (eV)
1          C2-C3-C4-C5 62°; C3-C4-C5-O6 64°; C4-C5-N7-C8 163°; C5-N7-C8-C9 -90°; N7-C8-C9-N10 -55°      0.000
2          C2-C3-C4-C5 179°; C3-C4-C5-O6 -10°; C4-C5-N7-C8 180°; C5-N7-C8-C9 -151°; N7-C8-C9-N10 -55°   0.033
3          C2-C3-C4-C5 -70°; C3-C4-C5-O6 -45°; C4-C5-N7-C8 -177°; C5-N7-C8-C9 -161°; N7-C8-C9-N10 -54°  0.037
4          C2-C3-C4-C5 66°; C3-C4-C5-O6 70°; C4-C5-N7-C8 172°; C5-N7-C8-C9 -79°; N7-C8-C9-N10 -62°      0.070
5          C2-C3-C4-C5 -178°; C3-C4-C5-O6 2°; C4-C5-N7-C8 169°; C5-N7-C8-C9 -90°; N7-C8-C9-N10 51°      0.100